## Proton affinities, computed (gas phase, 298.15 K, ±2 kJ/mol)

### COP(C)(=O)OCC(C)C

| ion formed | atom | proton affinity (kJ/mol) |
| --- | --- | --- |
| COP(C)(=[OH+])OCC(C)C | O | 904.4 |
| COP(C)(=O)[OH+]CC(C)C | O | 790.7 |
| C[OH+]P(C)(=O)OCC(C)C | O | 781.9 |

### NC(=O)C1CC(=O)N(O)C1

| ion formed | atom | proton affinity (kJ/mol) |
| --- | --- | --- |
| NC(=O)C1CC(=[OH+])N(O)C1 | O | 891.2 |
| NC(=[OH+])C1CC(=O)N(O)C1 | O | 867.3 |

### COc1ccc(NC(=S)NC2CCC2)cc1

| ion formed | atom | proton affinity (kJ/mol) |
| --- | --- | --- |
| COc1ccc(NC(=[SH+])NC2CCC2)cc1 | S | 956.5 |
| C[OH+]c1ccc(NC(=S)NC2CCC2)cc1 | O | 788.6 |